**Geometry (computed, isolated molecules, Å, at the energy minimum)**

18
C5H11ClO
H 0.032 -0.394 2.125
C 0.081 -0.307 -0.027
C -0.871 -0.165 -1.205
H -1.319 0.503 1.413
C -0.671 -0.364 1.293
H -0.307 -0.050 -2.131
H -1.498 -1.050 -1.284
C 0.984 -1.527 -0.197
H -0.065 2.334 -0.726
H 0.045 2.202 1.044
H 1.458 2.694 0.100
O 1.065 0.732 -0.022
H -1.295 -1.254 1.329
H 1.683 -1.583 0.632
C 0.582 2.052 0.106
H 1.532 -1.450 -1.131
H -1.524 0.697 -1.081
Cl 0.087 -3.068 -0.237

Structure: COC(C)(C)CCl

39
C12H19BrN2O5
H -0.466 -0.888 -1.928
H 2.179 -0.724 2.264
H 2.444 -2.309 1.527
C -1.017 0.789 -0.738
C 0.443 -1.554 1.289
H -3.218 -2.876 1.324
C 0.657 -0.851 -0.060
H -4.209 -2.483 -0.095
H 0.024 -2.551 1.144
H 2.166 -2.433 3.834
C 0.336 1.474 -0.808
Br -2.249 1.390 -2.116
C 1.153 0.598 0.145
H -0.499 5.597 -1.006
O -0.157 3.192 0.775
N 1.211 -2.863 -1.318
H 0.932 0.923 1.162
C -3.680 -2.070 0.759
H -1.502 1.018 0.207
H 0.239 -3.126 -1.236
H -0.270 -0.977 1.882
H -4.347 -1.491 1.385
C -0.679 -0.684 -0.878
H 0.871 5.434 0.092
H 1.826 -3.409 -1.894
O 1.372 -2.329 3.308
C 1.725 -1.702 2.083
N 0.656 3.848 -1.227
H 2.223 0.671 -0.032
H 0.855 3.560 -2.167
C 0.534 5.259 -0.926
O -2.676 -1.145 0.314
H 0.728 1.406 -1.825
O -1.726 -2.832 -0.811
O 2.799 -1.272 -1.108
H 1.154 5.824 -1.615
C 0.250 2.913 -0.341
C -1.745 -1.668 -0.476
C 1.665 -1.663 -0.889

Structure: CNC(=O)[C@H]1C[C@](CCO)(C(N)=O)[C@@H](C(=O)OC)[C@@H]1Br

16
C7H6N2O
C -0.720 -0.332 -0.005
C -1.913 -1.250 0.101
H -2.859 0.289 -0.511
H 2.164 2.139 -0.334
N -0.968 0.908 -0.419
H -1.988 -1.606 1.132
H -0.189 2.760 -0.867
C 1.616 0.119 0.200
N 4.034 -0.618 0.782
C 1.364 1.422 -0.234
C 0.056 1.762 -0.529
C 0.562 -0.775 0.318
H 0.730 -1.789 0.652
H -1.740 -2.124 -0.534
C 2.954 -0.291 0.522
O -3.104 -0.616 -0.275

Structure: N#Cc1ccnc(CO)c1

31
C11H15NO3Si
C -1.865 -2.200 1.753
C 2.417 0.426 -1.534
O 4.677 0.042 -1.293
H -2.267 -1.749 2.662
H -0.846 0.526 -2.370
H 0.723 -1.011 0.516
H -1.423 3.183 -1.125
C 1.255 1.972 -0.146
C -0.090 -1.091 1.235
C 0.069 1.683 -0.816
O -2.328 1.500 -0.466
H 1.283 -0.608 -3.022
H -4.030 0.007 0.556
H 1.250 2.684 0.670
C 0.078 0.755 -1.857
N 3.664 -0.252 -1.910
Si -2.617 0.389 0.719
C -0.351 -2.466 1.884
H -1.544 -1.585 -0.319
H 0.050 -2.644 2.879
H -1.105 2.811 0.569
O 3.612 -1.070 -2.816
C 1.253 0.116 -2.223
H 0.028 -0.312 1.989
H -2.402 1.045 2.033
H -0.040 -3.274 1.224
C -1.216 2.371 -0.427
C -1.541 -1.122 0.671
H 3.371 1.554 0.009
H -2.508 -3.026 1.457
C 2.444 1.348 -0.502

Structure: O=[N+]([O-])c1ccc(CO[SiH2]C2CCC2)cc1

23
C6H14NOP
H 1.109 1.689 0.829
H 2.822 -0.117 0.215
C -1.642 0.439 -0.914
H -0.964 -1.385 -3.521
H -0.916 2.493 1.563
H 2.557 -1.870 0.186
H 0.661 -0.232 3.447
C -1.600 -1.044 -2.709
C -0.806 1.448 -0.191
N -1.037 1.536 1.254
C 2.089 -0.901 0.016
H 1.834 -1.485 3.038
P 0.602 -0.744 1.080
O -0.882 -0.064 -1.993
H -0.622 2.371 -0.727
H 2.204 0.214 2.687
C 1.411 -0.534 2.717
H -1.914 -0.364 -0.223
H -2.524 -0.631 -3.124
C 0.257 1.017 0.749
H 1.778 -0.846 -1.027
H -1.852 -1.892 -2.065
H -2.565 0.901 -1.285

Structure: COC[C@H]1N[C@H]1P(C)C